# Calculated enthalpies of isomers (isolated molecules, 298.15 K, ±0.2 kcal/mol)

## C16H20O

isomer: ΔH relative to the lowest isomer listed (kcal/mol)
C#C[C@@H]1C[C@@H](CO)CC[C@@H]1Cc1ccccc1: 0.0
C#C[C@@H]1C[C@H](CO)CC[C@H]1Cc1ccccc1: 0.7
C#C[C@@H]1C[C@H](CO)CC[C@@H]1Cc1ccccc1: 1.4
C#C[C@@H]1C[C@@H](CO)CC[C@H]1Cc1ccccc1: 2.3

## C10H13NO2

C=C[C@@H](OC/C=C/CC#N)C(C)=O: 0.0
C=C[C@@H](OC/C=C\CC#N)C(C)=O: 0.4

## C6H15N2P

C/N=C(/CCN)P(C)C: 0.0
C/N=C(\CCN)P(C)C: 0.9

## C3H7N4P

CP(C)n1ncnn1: 0.0
CP(C)n1cnnn1: 0.6

## C8H14O4

COC[C@@H](C)OC(=O)C[C@@H]1CO1: 0.0
COC[C@@H](C)OC(=O)C[C@H]1CO1: 0.1

## C12H19BrN2O3

NC(=O)[C@@H]1C[C@@H]2CNCC[C@H]2[C@@H](C(=O)O)C[C@@H]1Br: 0.0
NC(=O)[C@@H]1C[C@@H]2CNCC[C@H]2[C@H](C(=O)O)C[C@@H]1Br: 0.0
NC(=O)[C@@H]1C[C@H]2CNCC[C@@H]2[C@H](C(=O)O)C[C@H]1Br: 0.5
NC(=O)[C@@H]1C[C@@H]2CNCC[C@@H]2[C@@H](C(=O)O)C[C@H]1Br: 2.0